Conformers, calculated (gas phase, atoms numbered as in the SMILES, hydrogens last, ±0.1 kcal/mol)

N#C[C@@H]1CC[C@@H]1Oc1ccccc1

| conformer | shape | ΔE (kcal/mol) |
| --- | --- | --- |
| 1 | C5-C6-O7-C8 76°; C6-O7-C8-C9 -179° | 0.00 |
| 2 | C5-C6-O7-C8 -177°; C6-O7-C8-C9 -61° | 0.60 |
| 3 | C5-C6-O7-C8 161°; C6-O7-C8-C9 122° | 2.35 |

N#C[C@@H]1CC[C@H]1Oc1ccccc1

| conformer | shape | ΔE (kcal/mol) |
| --- | --- | --- |
| 1 | C5-C6-O7-C8 -174°; C6-O7-C8-C9 173° | 0.00 |
| 2 | C5-C6-O7-C8 -79°; C6-O7-C8-C9 -177° | 0.66 |
| 3 | C5-C6-O7-C8 -77°; C6-O7-C8-C9 -2° | 2.44 |

CO[C@@](O)(Cc1cccs1)C(N)=O

| conformer | shape | ΔE (kcal/mol) |
| --- | --- | --- |
| 1 | C1-O2-C3-O4 54°; O2-C3-O4-H17 -129°; O2-C3-C5-C6 61°; C3-C5-C6-C7 119°; O2-C3-C11-N12 -42°; hydrogen bond O4-H···O13 1.95 Å | 0.00 |
| 2 | C1-O2-C3-O4 52°; O2-C3-O4-H17 -127°; O2-C3-C5-C6 173°; C3-C5-C6-C7 74°; O2-C3-C11-N12 -48°; hydrogen bond O4-H···O13 1.96 Å | 0.96 |
| 3 | C1-O2-C3-O4 -52°; O2-C3-O4-H17 -119°; O2-C3-C5-C6 55°; C3-C5-C6-C7 -63°; O2-C3-C11-N12 -45°; hydrogen bond O4-H···O13 1.94 Å | 2.09 |
| 4 | C1-O2-C3-O4 64°; O2-C3-O4-H17 69°; O2-C3-C5-C6 -64°; C3-C5-C6-C7 84°; O2-C3-C11-N12 127° | 2.25 |
| 5 | C1-O2-C3-O4 -56°; O2-C3-O4-H17 -116°; O2-C3-C5-C6 167°; C3-C5-C6-C7 -106°; O2-C3-C11-N12 -49°; hydrogen bond O4-H···O13 1.97 Å | 2.38 |